Proton affinities of CCCC(O)CCC (computed, gas phase, 298.15 K, machine-learned potential, ±1.9 kJ/mol)

ion formed: atom; proton affinity (kJ/mol)
CCCC([OH2+])CCC: O; 812